# Geometry of CN(C)/C=N/OC(=O)CCO, C6H12N2O3, computed (gas phase, Å, at the energy minimum)

Rotational constants (GHz): 3.975, 0.379, 0.353

23
CN(C)/C=N/OC(=O)CCO
C -2.650 2.505 1.657
N -1.350 1.869 1.617
C -0.205 2.725 1.852
C -1.186 0.813 0.781
N -0.026 0.501 0.321
O -0.193 -0.712 -0.421
C 0.978 -1.211 -0.869
O 2.058 -0.713 -0.690
C 0.730 -2.498 -1.615
C 1.980 -2.960 -2.343
O 3.033 -3.263 -1.454
H -2.793 2.971 2.630
H -2.757 3.272 0.884
H -3.426 1.756 1.515
H -0.416 3.358 2.712
H 0.012 3.355 0.985
H 0.668 2.111 2.052
H -2.075 0.234 0.549
H -0.100 -2.353 -2.307
H 0.421 -3.252 -0.889
H 2.287 -2.199 -3.065
H 1.762 -3.875 -2.891
H 3.246 -2.436 -1.009